Electron affinities of radicals (computed, isolated molecules, 298.15 K, ±1.8 kJ/mol):

radical	anion	electron affinity (kJ/mol)
C#CCNC([CH2])=O	C#CCNC([CH2-])=O	164.4
C#CCS([CH2])=O	C#CCS([CH2-])=O	182.0
C#C[CH]S(C)=O	C#C[CH-]S(C)=O	192.9
C#C[CH]S(C)(=O)=O	C#C[CH-]S(C)(=O)=O	233.6
C#CCS([CH2])(=O)=O	C#CCS([CH2-])(=O)=O	235.9
[C]#CC[Si](C)(C)C	[C-]#CC[Si](C)(C)C	271.1
C#CC[N]C(C)=O	C#CC[N-]C(C)=O	281.9
[C]#CCP(C)C	[C-]#CCP(C)C	294.8
[C]#CCOc1ccccc1	[C-]#CCOc1ccccc1	323.9
[C]#CCNC(C)=O	[C-]#CCNC(C)=O	324.8
[C]#CCS(C)=O	[C-]#CCS(C)=O	345.4
[C]#CCS(C)(=O)=O	[C-]#CCS(C)(=O)=O	355.0